# Vibrations of COCOC(=O)c1cccc(CN)c1, C10H13NO3, computed (isolated molecules, harmonic)

Harmonic vibrations (cm^-1): 26, 28, 38, 91, 114, 127, 150, 176, 212, 230, 285, 325, 340, 376, 418, 432, 473, 508, 597, 609, 680, 711, 767, 789, 831, 866, 889, 922, 944, 954, 964, 982, 1005, 1018, 1097, 1105, 1113, 1132, 1158, 1185, 1187, 1199, 1236, 1254, 1315, 1323, 1344, 1348, 1374, 1392, 1443, 1478, 1482, 1498, 1499, 1514, 1520, 1521, 1634, 1656, 1666, 1777, 3028, 3055, 3077, 3099, 3103, 3155, 3169, 3169, 3185, 3198, 3226, 3492, 3576
Zero-point energy: 139.9 kcal/mol
Entropy at 298.15 K (vibrations below 60 cm^-1 counted as 60): 494.2 J/(mol K)
Rotational constants (GHz): 1.490, 0.322, 0.290